## Enthalpies of homolysis, computed (gas phase, 298.15 K, machine-learned potential, ±2 kJ/mol)

### C1CCC23COCCC2CCNCCC3OC1

bond: radicals formed, enthalpy of homolysis (kJ/mol)
C-H: [CH]1CCC23COCCC2CCNCCC3OC1 + [H] (hydrogen atom), 426.6
C-H: [CH]1OCCC2CCNCCC3OCCCCC123 + [H] (hydrogen atom), 424.9
C-H: [CH]1CCOC2CCNCCC3CCOCC32C1 + [H] (hydrogen atom), 422.4
C-H: [CH]1CCCOC2CCNCCC3CCOCC132 + [H] (hydrogen atom), 421.6
C-H: [CH]1COCC23CCCCOC2CCNCCC13 + [H] (hydrogen atom), 420.6
C-H: [CH]1CCCC23COCCC2CCNCCC3O1 + [H] (hydrogen atom), 418.6
C-H: [CH]1CC2CCNCCC3OCCCCC23CO1 + [H] (hydrogen atom), 418.2
N-H: C1CCC23COCCC2CC[N]CCC3OC1 + [H] (hydrogen atom), 413.2
C-H: [CH]1CNCCC2OCCCCC23COCCC13 + [H] (hydrogen atom), 408.6
C-H: [CH]1CNCCC2CCOCC23CCCCOC13 + [H] (hydrogen atom), 408.0
C-H: [CH]1CC2OCCCCC23COCCC3CCN1 + [H] (hydrogen atom), 402.8
C-H: C1CCC23COCC[C]2CCNCCC3OC1 + [H] (hydrogen atom), 402.3
C-H: [CH]1CC2CCOCC23CCCCOC3CCN1 + [H] (hydrogen atom), 399.4
C-H: C1CCC23COCCC2CCNCC[C]3OC1 + [H] (hydrogen atom), 386.6

### CC1CC(N(C)C)C(=O)O1

C-H: [CH2]C1CC(N(C)C)C(=O)O1 + [H] (hydrogen atom), 431.6
C-H: CC1[CH]C(N(C)C)C(=O)O1 + [H] (hydrogen atom), 414.9
C-H: C[C]1CC(N(C)C)C(=O)O1 + [H] (hydrogen atom), 401.3
C-H: [CH2]N(C)C1CC(C)OC1=O + [H] (hydrogen atom), 388.3
C-C: [CH3] (methyl radical) + CN(C)C1C[CH]OC1=O, 377.1
C-H: CC1C[C](N(C)C)C(=O)O1 + [H] (hydrogen atom), 336.4
C-N: C[N]C1CC(C)OC1=O + [CH3] (methyl radical), 321.7
C-N: CC1C[CH]C(=O)O1 + C[N]C, 306.7

### COC(=O)C1NC(=O)NC1=O

N-H: COC(=O)C1NC(=O)[N]C1=O + [H] (hydrogen atom), 502.8
N-H: COC(=O)C1[N]C(=O)NC1=O + [H] (hydrogen atom), 457.3
C-O: C[O] (methoxy radical) + O=[C]C1NC(=O)NC1=O, 425.8
C-H: [CH2]OC(=O)C1NC(=O)NC1=O + [H] (hydrogen atom), 419.8
C-O: [CH3] (methyl radical) + [O]C(=O)C1NC(=O)NC1=O, 380.2
C-H: COC(=O)[C]1NC(=O)NC1=O + [H] (hydrogen atom), 333.4
C-C: CO[C]=O + O=C1[CH]NC(=O)N1, 316.1

### CSc1ccc2cccc(C)c2c1

C-H: CSc1ccc2[c]ccc(C)c2c1 + [H] (hydrogen atom), 474.1
C-H: CSc1c[c]c2cccc(C)c2c1 + [H] (hydrogen atom), 471.6
C-H: CSc1ccc2c[c]cc(C)c2c1 + [H] (hydrogen atom), 471.6
C-H: CSc1ccc2cc[c]c(C)c2c1 + [H] (hydrogen atom), 471.3
C-H: CSc1[c]cc2cccc(C)c2c1 + [H] (hydrogen atom), 468.3
C-H: CSc1[c]c2c(C)cccc2cc1 + [H] (hydrogen atom), 462.6
C-C: CSc1ccc2ccc[c]c2c1 + [CH3] (methyl radical), 428.6
C-H: [CH2]Sc1ccc2cccc(C)c2c1 + [H] (hydrogen atom), 388.4
C-H: [CH2]c1cccc2ccc(SC)cc12 + [H] (hydrogen atom), 366.4
C-S: C[S] + Cc1cccc2cc[c]cc12, 359.3
C-S: [CH3] (methyl radical) + Cc1cccc2ccc([S])cc12, 274.1

### C=CCN=C(C)OC

C-H: [CH]=CCN=C(C)OC + [H] (hydrogen atom), 465.4
C-H: C=[C]CN=C(C)OC + [H] (hydrogen atom), 453.2
C-H: [CH2]OC(C)=NCC=C + [H] (hydrogen atom), 413.9
C-O: C=CCN=[C]C + C[O] (methoxy radical), 403.0
C-H: [CH2]C(=NCC=C)OC + [H] (hydrogen atom), 400.7
C-C: C=CCN=[C]OC + [CH3] (methyl radical), 397.7
C-C: [CH]=C (vinyl radical) + [CH2]N=C(C)OC, 374.0
C-H: C=C[CH]N=C(C)OC + [H] (hydrogen atom), 322.2
C-O: C=CCN=C(C)[O] + [CH3] (methyl radical), 303.4
C-N: [CH2]C=C (allyl radical) + COC(C)=[N], 273.0

### NC1(NO)CCC(OC(F)(F)F)c2[nH]nnc21

C-F: NC1(NO)CCC(O[C](F)F)c2[nH]nnc21 + [F] (fluorine atom), 535.3
N-H: NC1(NO)CCC(OC(F)(F)F)C2=C1N=N[N]2 + [H] (hydrogen atom), 454.4
C-O: NC1(NO)CCC([O])c2[nH]nnc21 + F[C](F)F, 438.6
N-H: [NH]C1(NO)CCC(OC(F)(F)F)c2[nH]nnc21 + [H] (hydrogen atom), 429.0
C-H: NC1(NO)[CH]CC(OC(F)(F)F)c2[nH]nnc21 + [H] (hydrogen atom), 426.1
C-H: NC1(NO)C[CH]C(OC(F)(F)F)c2[nH]nnc21 + [H] (hydrogen atom), 422.1
C-H: NC1(NO)CC[C](OC(F)(F)F)c2[nH]nnc21 + [H] (hydrogen atom), 375.1
C-O: NC1(NO)CC[CH]c2[nH]nnc21 + [O]C(F)(F)F, 364.0
N-H: NC1([N]O)CCC(OC(F)(F)F)c2[nH]nnc21 + [H] (hydrogen atom), 348.3
C-N: [NH2] (amino radical) + ON[C]1CCC(OC(F)(F)F)c2[nH]nnc21, 326.3
O-H: NC1(N[O])CCC(OC(F)(F)F)c2[nH]nnc21 + [H] (hydrogen atom), 317.4
N-O: [NH]C1(N)CCC(OC(F)(F)F)c2[nH]nnc21 + [OH] (hydroxyl radical), 268.8
C-N: N[C]1CCC(OC(F)(F)F)c2[nH]nnc21 + [NH]O, 247.1